# Calculated molecules in contact (gas phase, best geometry found, against the relaxed molecules far apart, from a machine-learned potential, ±0.4 kJ/mol)

{"pair": "C with O=CC=O", "binding_energy_kj_per_mol": 5.5}
{"pair": "BrBr with O=S=O", "binding_energy_kj_per_mol": 10.1}
{"pair": "C#CC[SiH2]C#C with CBr", "binding_energy_kj_per_mol": 13.6}
{"pair": "CN(C)/C=C/S with C#C", "binding_energy_kj_per_mol": 13.9}
{"pair": "CC(C)C1C=C1 with Fc1ccccc1", "binding_energy_kj_per_mol": 14.8}
{"pair": "C#C/C=C/P with OC=O", "binding_energy_kj_per_mol": 25.2}
{"pair": "C[C@@H](Br)P(C)C with NC=O", "binding_energy_kj_per_mol": 26.2}
{"pair": "OCC1=CC1 with Cl", "binding_energy_kj_per_mol": 26.3}
{"pair": "C[S@@](=O)CO with CC(C)=O", "binding_energy_kj_per_mol": 29.5}
{"pair": "CC#CC[P@@H]S with CNC(C)=O", "binding_energy_kj_per_mol": 30.2}
{"pair": "[SH-] with N", "binding_energy_kj_per_mol": 34.9}
{"pair": "O=CC1C=C1 with Oc1ccccc1", "binding_energy_kj_per_mol": 35.0}